A relaxed molecule, calculated positions (Å). Atoms in the order of the SMILES, hydrogens last

atom x y z
C1 -0.785 -1.801 0.064
C2 -0.769 -0.987 -1.224
C3 -2.187 -0.752 -1.730
C4 0.009 0.341 -1.062
C5 1.463 0.074 -0.816
C6 2.140 0.504 0.249
C7 1.529 1.313 1.351
N8 1.699 0.577 2.615
C9 0.100 1.668 1.056
C10 -0.578 1.227 -0.005
H11 -1.327 -1.269 0.847
H12 0.225 -1.996 0.425
H13 -1.280 -2.759 -0.096
H14 -0.232 -1.563 -1.985
H15 -2.677 -1.699 -1.949
H16 -2.190 -0.151 -2.640
H17 -2.792 -0.238 -0.982
H18 -0.082 0.859 -2.025
H19 1.973 -0.529 -1.559
H20 3.184 0.248 0.373
H21 2.106 2.235 1.466
H22 1.356 1.134 3.389
H23 1.127 -0.259 2.583
H24 -0.397 2.304 1.782
H25 -1.615 1.519 -0.125

Bonds of each atom but hydrogen, with their lengths:
C1: C2 1.524, H11 1.091, H12 1.090, H13 1.090
C2: C1 1.524, C3 1.524, C4 1.548, H14 1.095
C3: C2 1.524, H15 1.089, H16 1.091, H17 1.091
C4: C2 1.548, C5 1.499, C10 1.499, H18 1.097
C5: C4 1.499, C6 1.333, H19 1.084
C6: C5 1.333, C7 1.497, H20 1.082
C7: C6 1.497, N8 1.473, C9 1.502, H21 1.094
N8: C7 1.473, H22 1.013, H23 1.013
C9: C7 1.502, C10 1.334, H24 1.086
C10: C4 1.499, C9 1.334, H25 1.084

Double bonds: C5=C6, C9=C10

SMILES: CC(C)[C@@H]1C=C[C@H](N)C=C1